Effects of one substituent, computed (gas phase, 298.15 K, from a machine-learned potential, ±2 kJ/mol)

**Bond dissociation enthalpy**

| substituent | molecule | product | bond dissociation enthalpy (kJ/mol) |
| --- | --- | --- | --- |
| methoxy | COc1ccc(C(N)=O)s1 | COc1c[c]c(C(N)=O)s1 + [H] | 477 |
| tert-butyl | CC(C)(C)c1ccc(C(N)=O)s1 | CC(C)(C)c1c[c]c(C(N)=O)s1 + [H] | 477 |
| methyl | Cc1ccc(C(N)=O)s1 | Cc1c[c]c(C(N)=O)s1 + [H] | 478 |
| bromo | NC(=O)c1ccc(Br)s1 | NC(=O)c1[c]cc(Br)s1 + [H] | 478 |
| chloro | NC(=O)c1ccc(Cl)s1 | NC(=O)c1[c]cc(Cl)s1 + [H] | 479 |

| substituent | molecule | product | bond dissociation enthalpy (kJ/mol) |
| --- | --- | --- | --- |
| chloro | CS(=O)(=O)CC(Cl)Br | [CH2]S(C)(=O)=O + Cl[CH]Br | 368 |
| chloromethyl | CS(=O)(=O)CC(Br)CCl | [CH2]S(C)(=O)=O + ClC[CH]Br | 374 |
| methylsulfonyl | CS(=O)(=O)CC(Br)S(C)(=O)=O | [CH2]S(C)(=O)=O + CS(=O)(=O)[CH]Br | 377 |
| H | CS(=O)(=O)CCBr | [CH2]S(C)(=O)=O + [CH2]Br | 381 |
| difluoromethyl | CS(=O)(=O)CC(Br)C(F)F | [CH2]S(C)(=O)=O + FC(F)[CH]Br | 381 |

**Deprotonation enthalpy**

| substituent | molecule | product | deprotonation enthalpy (kJ/mol) |
| --- | --- | --- | --- |
| ethynyl | C#CN1CCC(S(C)(=O)=O)CC1=O | C#CN1CC[C-](S(C)(=O)=O)CC1=O | 1485 |
| mercapto | CS(=O)(=O)C1CCN(S)C(=O)C1 | CS(=O)(=O)[C-]1CCN(S)C(=O)C1 | 1494 |
| methylthio | CSN1CCC(S(C)(=O)=O)CC1=O | CSN1CC[C-](S(C)(=O)=O)CC1=O | 1499 |
| aminomethyl | CS(=O)(=O)C1CCN(CN)C(=O)C1 | CS(=O)(=O)[C-]1CCN(CN)C(=O)C1 | 1503 |
| H | CS(=O)(=O)C1CCNC(=O)C1 | CS(=O)(=O)[C-]1CCNC(=O)C1 | 1508 |